Bond strengths, computed (gas phase, 298.15 K, ±0.5 kcal/mol)

O=[N+]([O-])CCCCCO:

{"bond": "C-C", "radicals_formed": "[CH2][N+](=O)[O-] + [CH2]CCCO", "bond_dissociation_enthalpy_kcal_per_mol": 91.3}
{"bond": "C-C", "radicals_formed": "[CH2]C[N+](=O)[O-] + [CH2]CCO", "bond_dissociation_enthalpy_kcal_per_mol": 91.1}
{"bond": "C-C", "radicals_formed": "[CH2]CC[N+](=O)[O-] + [CH2]CO", "bond_dissociation_enthalpy_kcal_per_mol": 90.0}
{"bond": "C-C", "radicals_formed": "[CH2]CCC[N+](=O)[O-] + [CH2]O", "bond_dissociation_enthalpy_kcal_per_mol": 86.6}
{"bond": "C-O", "radicals_formed": "[CH2]CCCC[N+](=O)[O-] + [OH] (hydroxyl radical)", "bond_dissociation_enthalpy_kcal_per_mol": 94.7}
{"bond": "C-H", "radicals_formed": "O=[N+]([O-])[CH]CCCCO + [H] (hydrogen atom)", "bond_dissociation_enthalpy_kcal_per_mol": 96.7}
{"bond": "C-H", "radicals_formed": "O=[N+]([O-])C[CH]CCCO + [H] (hydrogen atom)", "bond_dissociation_enthalpy_kcal_per_mol": 99.6}
{"bond": "C-H", "radicals_formed": "O=[N+]([O-])CC[CH]CCO + [H] (hydrogen atom)", "bond_dissociation_enthalpy_kcal_per_mol": 98.3}
{"bond": "C-H", "radicals_formed": "O=[N+]([O-])CCC[CH]CO + [H] (hydrogen atom)", "bond_dissociation_enthalpy_kcal_per_mol": 99.5}
{"bond": "C-H", "radicals_formed": "O=[N+]([O-])CCCC[CH]O + [H] (hydrogen atom)", "bond_dissociation_enthalpy_kcal_per_mol": 94.7}
{"bond": "O-H", "radicals_formed": "[O]CCCCC[N+](=O)[O-] + [H] (hydrogen atom)", "bond_dissociation_enthalpy_kcal_per_mol": 104.7}
{"bond": "C-N", "radicals_formed": "O=[N+][O-] + [CH2]CCCCO", "bond_dissociation_enthalpy_kcal_per_mol": 62.7}

CC#CCC(C)(C)C:

{"bond": "C-C", "radicals_formed": "[CH3] (methyl radical) + [C]#CCC(C)(C)C", "bond_dissociation_enthalpy_kcal_per_mol": 125.1}
{"bond": "C-C", "radicals_formed": "[C]#CC + [CH2]C(C)(C)C", "bond_dissociation_enthalpy_kcal_per_mol": 125.7}
{"bond": "C-C", "radicals_formed": "[CH2]C#CC + C[C](C)C (tert-butyl radical)", "bond_dissociation_enthalpy_kcal_per_mol": 76.4}
{"bond": "C-C", "radicals_formed": "CC#CC[C](C)C + [CH3] (methyl radical)", "bond_dissociation_enthalpy_kcal_per_mol": 88.8}
{"bond": "C-H", "radicals_formed": "[CH2]C#CCC(C)(C)C + [H] (hydrogen atom)", "bond_dissociation_enthalpy_kcal_per_mol": 90.6}
{"bond": "C-H", "radicals_formed": "CC#C[CH]C(C)(C)C + [H] (hydrogen atom)", "bond_dissociation_enthalpy_kcal_per_mol": 89.7}
{"bond": "C-H", "radicals_formed": "[CH2]C(C)(C)CC#CC + [H] (hydrogen atom)", "bond_dissociation_enthalpy_kcal_per_mol": 102.5}

CC(C)C=CCF:

{"bond": "C-C", "radicals_formed": "[CH3] (methyl radical) + C[CH]C=CCF", "bond_dissociation_enthalpy_kcal_per_mol": 74.1}
{"bond": "C-C", "radicals_formed": "C[CH]C (isopropyl radical) + [CH]=CCF", "bond_dissociation_enthalpy_kcal_per_mol": 100.1}
{"bond": "C-C", "radicals_formed": "[CH]=CC(C)C + [CH2]F", "bond_dissociation_enthalpy_kcal_per_mol": 102.4}
{"bond": "C-F", "radicals_formed": "[CH2]C=CC(C)C + [F] (fluorine atom)", "bond_dissociation_enthalpy_kcal_per_mol": 97.7}
{"bond": "C-H", "radicals_formed": "[CH2]C(C)C=CCF + [H] (hydrogen atom)", "bond_dissociation_enthalpy_kcal_per_mol": 102.1}
{"bond": "C-H", "radicals_formed": "C[C](C)C=CCF + [H] (hydrogen atom)", "bond_dissociation_enthalpy_kcal_per_mol": 82.9}
{"bond": "C-H", "radicals_formed": "CC(C)[C]=CCF + [H] (hydrogen atom)", "bond_dissociation_enthalpy_kcal_per_mol": 108.6}
{"bond": "C-H", "radicals_formed": "CC(C)C=[C]CF + [H] (hydrogen atom)", "bond_dissociation_enthalpy_kcal_per_mol": 110.3}
{"bond": "C-H", "radicals_formed": "CC(C)C=C[CH]F + [H] (hydrogen atom)", "bond_dissociation_enthalpy_kcal_per_mol": 84.8}

N#Cc1ocnc1C(=O)OC(NN)B(O)O:

{"bond": "C-C", "radicals_formed": "[C]#N + NNC(OC(=O)c1[c]ocn1)B(O)O", "bond_dissociation_enthalpy_kcal_per_mol": 139.5}
{"bond": "C-C", "radicals_formed": "N#Cc1[c]nco1 + NNC(O[C]=O)B(O)O", "bond_dissociation_enthalpy_kcal_per_mol": 112.2}
{"bond": "C-O", "radicals_formed": "N#Cc1ocnc1[C]=O + NNC([O])B(O)O", "bond_dissociation_enthalpy_kcal_per_mol": 98.5}
{"bond": "C-O", "radicals_formed": "N#Cc1ocnc1C([O])=O + NN[CH]B(O)O", "bond_dissociation_enthalpy_kcal_per_mol": 84.4}
{"bond": "C-N", "radicals_formed": "N#Cc1ocnc1C(=O)O[CH]B(O)O + [NH]N", "bond_dissociation_enthalpy_kcal_per_mol": 71.6}
{"bond": "N-N", "radicals_formed": "N#Cc1ocnc1C(=O)OC([NH])B(O)O + [NH2] (amino radical)", "bond_dissociation_enthalpy_kcal_per_mol": 69.0}
{"bond": "C-B", "radicals_formed": "N#Cc1ocnc1C(=O)O[CH]NN + O[B]O", "bond_dissociation_enthalpy_kcal_per_mol": 102.1}
{"bond": "B-O", "radicals_formed": "N#Cc1ocnc1C(=O)OC([B]O)NN + [OH] (hydroxyl radical)", "bond_dissociation_enthalpy_kcal_per_mol": 152.6}
{"bond": "C-H", "radicals_formed": "N#Cc1o[c]nc1C(=O)OC(NN)B(O)O + [H] (hydrogen atom)", "bond_dissociation_enthalpy_kcal_per_mol": 120.4}
{"bond": "C-H", "radicals_formed": "N#Cc1ocnc1C(=O)O[C](NN)B(O)O + [H] (hydrogen atom)", "bond_dissociation_enthalpy_kcal_per_mol": 91.0}
{"bond": "N-H", "radicals_formed": "N#Cc1ocnc1C(=O)OC([N]N)B(O)O + [H] (hydrogen atom)", "bond_dissociation_enthalpy_kcal_per_mol": 83.7}
{"bond": "N-H", "radicals_formed": "N#Cc1ocnc1C(=O)OC(N[NH])B(O)O + [H] (hydrogen atom)", "bond_dissociation_enthalpy_kcal_per_mol": 85.5}
{"bond": "O-H", "radicals_formed": "N#Cc1ocnc1C(=O)OC(NN)B([O])O + [H] (hydrogen atom)", "bond_dissociation_enthalpy_kcal_per_mol": 117.5}

COC1CC(F)CO1:

{"bond": "C-O", "radicals_formed": "[CH3] (methyl radical) + [O]C1CC(F)CO1", "bond_dissociation_enthalpy_kcal_per_mol": 85.1}
{"bond": "C-O", "radicals_formed": "C[O] (methoxy radical) + FC1C[CH]OC1", "bond_dissociation_enthalpy_kcal_per_mol": 90.4}
{"bond": "C-F", "radicals_formed": "COC1C[CH]CO1 + [F] (fluorine atom)", "bond_dissociation_enthalpy_kcal_per_mol": 112.8}
{"bond": "C-H", "radicals_formed": "[CH2]OC1CC(F)CO1 + [H] (hydrogen atom)", "bond_dissociation_enthalpy_kcal_per_mol": 97.3}
{"bond": "C-H", "radicals_formed": "CO[C]1CC(F)CO1 + [H] (hydrogen atom)", "bond_dissociation_enthalpy_kcal_per_mol": 97.3}
{"bond": "C-H", "radicals_formed": "COC1[CH]C(F)CO1 + [H] (hydrogen atom)", "bond_dissociation_enthalpy_kcal_per_mol": 101.6}
{"bond": "C-H", "radicals_formed": "COC1C[C](F)CO1 + [H] (hydrogen atom)", "bond_dissociation_enthalpy_kcal_per_mol": 100.9}
{"bond": "C-H", "radicals_formed": "COC1CC(F)[CH]O1 + [H] (hydrogen atom)", "bond_dissociation_enthalpy_kcal_per_mol": 94.6}

Cc1ncc(Br)nn1:

{"bond": "C-C", "radicals_formed": "[CH3] (methyl radical) + Brc1cn[c]nn1", "bond_dissociation_enthalpy_kcal_per_mol": 105.7}
{"bond": "C-Br", "radicals_formed": "Cc1nc[c]nn1 + [Br] (bromine atom)", "bond_dissociation_enthalpy_kcal_per_mol": 77.3}
{"bond": "C-H", "radicals_formed": "[CH2]c1ncc(Br)nn1 + [H] (hydrogen atom)", "bond_dissociation_enthalpy_kcal_per_mol": 92.7}
{"bond": "C-H", "radicals_formed": "Cc1n[c]c(Br)nn1 + [H] (hydrogen atom)", "bond_dissociation_enthalpy_kcal_per_mol": 105.8}

N#Cc1ccc(CCC=O)cc1:

{"bond": "C-C", "radicals_formed": "[C]#N + O=CCCc1cc[c]cc1", "bond_dissociation_enthalpy_kcal_per_mol": 134.4}
{"bond": "C-C", "radicals_formed": "N#Cc1cc[c]cc1 + [CH2]CC=O", "bond_dissociation_enthalpy_kcal_per_mol": 103.5}
{"bond": "C-C", "radicals_formed": "[CH2]c1ccc(C#N)cc1 + [CH2]C=O", "bond_dissociation_enthalpy_kcal_per_mol": 70.3}
{"bond": "C-C", "radicals_formed": "[CH2]Cc1ccc(C#N)cc1 + [CH]=O (formyl radical)", "bond_dissociation_enthalpy_kcal_per_mol": 84.1}
{"bond": "C-H", "radicals_formed": "N#Cc1[c]cc(CCC=O)cc1 + [H] (hydrogen atom)", "bond_dissociation_enthalpy_kcal_per_mol": 114.3}
{"bond": "C-H", "radicals_formed": "N#Cc1c[c]c(CCC=O)cc1 + [H] (hydrogen atom)", "bond_dissociation_enthalpy_kcal_per_mol": 112.9}
{"bond": "C-H", "radicals_formed": "N#Cc1ccc([CH]CC=O)cc1 + [H] (hydrogen atom)", "bond_dissociation_enthalpy_kcal_per_mol": 88.2}
{"bond": "C-H", "radicals_formed": "N#Cc1ccc(C[CH]C=O)cc1 + [H] (hydrogen atom)", "bond_dissociation_enthalpy_kcal_per_mol": 90.9}
{"bond": "C-H", "radicals_formed": "N#Cc1ccc(CC[C]=O)cc1 + [H] (hydrogen atom)", "bond_dissociation_enthalpy_kcal_per_mol": 89.6}

C=CC(O)C(O)CSC:

{"bond": "C-C", "radicals_formed": "[CH]=C (vinyl radical) + CSCC(O)[CH]O", "bond_dissociation_enthalpy_kcal_per_mol": 96.6}
{"bond": "C-O", "radicals_formed": "C=C[CH]C(O)CSC + [OH] (hydroxyl radical)", "bond_dissociation_enthalpy_kcal_per_mol": 84.6}
{"bond": "C-C", "radicals_formed": "C=C[CH]O + CSC[CH]O", "bond_dissociation_enthalpy_kcal_per_mol": 67.9}
{"bond": "C-O", "radicals_formed": "C=CC(O)[CH]CSC + [OH] (hydroxyl radical)", "bond_dissociation_enthalpy_kcal_per_mol": 96.5}
{"bond": "C-C", "radicals_formed": "C=CC(O)[CH]O + [CH2]SC", "bond_dissociation_enthalpy_kcal_per_mol": 80.6}
{"bond": "C-S", "radicals_formed": "[CH2]C(O)C(O)C=C + C[S]", "bond_dissociation_enthalpy_kcal_per_mol": 75.0}
{"bond": "C-S", "radicals_formed": "C=CC(O)C(O)C[S] + [CH3] (methyl radical)", "bond_dissociation_enthalpy_kcal_per_mol": 74.0}
{"bond": "C-H", "radicals_formed": "[CH]=CC(O)C(O)CSC + [H] (hydrogen atom)", "bond_dissociation_enthalpy_kcal_per_mol": 111.4}
{"bond": "C-H", "radicals_formed": "C=[C]C(O)C(O)CSC + [H] (hydrogen atom)", "bond_dissociation_enthalpy_kcal_per_mol": 109.4}
{"bond": "C-H", "radicals_formed": "C=C[C](O)C(O)CSC + [H] (hydrogen atom)", "bond_dissociation_enthalpy_kcal_per_mol": 79.1}
{"bond": "O-H", "radicals_formed": "C=CC([O])C(O)CSC + [H] (hydrogen atom)", "bond_dissociation_enthalpy_kcal_per_mol": 104.1}
{"bond": "C-H", "radicals_formed": "C=CC(O)[C](O)CSC + [H] (hydrogen atom)", "bond_dissociation_enthalpy_kcal_per_mol": 93.7}
{"bond": "O-H", "radicals_formed": "C=CC(O)C([O])CSC + [H] (hydrogen atom)", "bond_dissociation_enthalpy_kcal_per_mol": 107.4}
{"bond": "C-H", "radicals_formed": "C=CC(O)C(O)[CH]SC + [H] (hydrogen atom)", "bond_dissociation_enthalpy_kcal_per_mol": 94.9}
{"bond": "C-H", "radicals_formed": "[CH2]SCC(O)C(O)C=C + [H] (hydrogen atom)", "bond_dissociation_enthalpy_kcal_per_mol": 94.1}